Calculated vibrations of OCc1cc2cccc(C3CC3)c2[nH]1, C12H13NO (isolated molecules, harmonic)

Frequencies (harmonic, cm-1): 45, 51, 92, 115, 136, 202, 238, 268, 320, 348, 354, 392, 464, 484, 526, 550, 584, 623, 634, 683, 750, 760, 782, 805, 820, 830, 869, 902, 913, 936, 974, 977, 1000, 1023, 1052, 1058, 1069, 1084, 1110, 1134, 1163, 1181, 1204, 1206, 1222, 1232, 1272, 1324, 1339, 1358, 1381, 1410, 1422, 1452, 1471, 1473, 1510, 1513, 1539, 1608, 1644, 1658, 3045, 3096, 3138, 3141, 3152, 3177, 3186, 3202, 3230, 3245, 3245, 3668, 3829
Zero-point energy: 141.4 kcal/mol
Entropy at 298.15 K (vibrations below 60 cm^-1 counted as 60): 457.7 J/(mol K)
Rotational constants (GHz): 0.997, 0.554, 0.370